# Calculated tautomeric equilibria (gas phase, 298.15 K, machine-learned potential, ±0.4 kcal/mol)

{"tautomer_a": "CS(=O)(=O)OCC=[N+]([O-])O", "tautomer_b": "CS(=O)(=O)OCC[N+](=O)[O-]", "delta_h_a_to_b_kcal_per_mol": -11.8, "delta_g_a_to_b_kcal_per_mol": -11.7}
{"tautomer_a": "CC(O)=NC(C)O[N+](=O)[O-]", "tautomer_b": "CC(=O)NC(C)O[N+](=O)[O-]", "delta_h_a_to_b_kcal_per_mol": -10.6, "delta_g_a_to_b_kcal_per_mol": -11.3}
{"tautomer_a": "C=C(O)NC(C)O[N+](=O)[O-]", "tautomer_b": "CC(=O)NC(C)O[N+](=O)[O-]", "delta_h_a_to_b_kcal_per_mol": -23.3, "delta_g_a_to_b_kcal_per_mol": -24.1}
{"tautomer_a": "C=C(O)OCCO[N+](=O)[O-]", "tautomer_b": "CC(=O)OCCO[N+](=O)[O-]", "delta_h_a_to_b_kcal_per_mol": -26.9, "delta_g_a_to_b_kcal_per_mol": -26.7}
{"tautomer_a": "CC(O[N+](=O)[O-])=[N+]([O-])O", "tautomer_b": "CC(O[N+](=O)[O-])[N+](=O)[O-]", "delta_h_a_to_b_kcal_per_mol": -14.0, "delta_g_a_to_b_kcal_per_mol": -12.6}
{"tautomer_a": "COC(O)=CCO[N+](=O)[O-]", "tautomer_b": "COC(=O)CCO[N+](=O)[O-]", "delta_h_a_to_b_kcal_per_mol": -22.8, "delta_g_a_to_b_kcal_per_mol": -23.1}
{"tautomer_a": "N=C(O)CCO[N+](=O)[O-]", "tautomer_b": "NC(=O)CCO[N+](=O)[O-]", "delta_h_a_to_b_kcal_per_mol": -12.2, "delta_g_a_to_b_kcal_per_mol": -12.5}
{"tautomer_a": "NC(O)=CCO[N+](=O)[O-]", "tautomer_b": "NC(=O)CCO[N+](=O)[O-]", "delta_h_a_to_b_kcal_per_mol": -18.3, "delta_g_a_to_b_kcal_per_mol": -19.4}
{"tautomer_a": "O=[N+]([O-])OCC=CO", "tautomer_b": "O=CCCO[N+](=O)[O-]", "delta_h_a_to_b_kcal_per_mol": -6.3, "delta_g_a_to_b_kcal_per_mol": -7.1}
{"tautomer_a": "O=[N+]([O-])OCC=[N+]([O-])O", "tautomer_b": "O=[N+]([O-])CCO[N+](=O)[O-]", "delta_h_a_to_b_kcal_per_mol": -11.5, "delta_g_a_to_b_kcal_per_mol": -11.4}